Conformers (computed, isolated molecules, atoms numbered as in the SMILES, hydrogens last, ±0.1 kcal/mol)

**CC(C)[C@]12CCN[C@H]1CN[C@H]2F**

| conformer | shape | relative energy (kcal/mol) |
| --- | --- | --- |
| 1 | C1-C2-C4-C5 -56° | 0.00 |
| 2 | C1-C2-C4-C5 -69° | 1.07 |
| 3 | C1-C2-C4-C5 -69° | 2.67 |
| 4 | C1-C2-C4-C5 -56° | 3.88 |
| 5 | C1-C2-C4-C5 65° | 4.28 |

**CC(C)[C@]12CCN[C@H]1CN[C@@H]2F**

| conformer | shape | relative energy (kcal/mol) |
| --- | --- | --- |
| 1 | C1-C2-C4-C5 -64° | 0.00 |
| 2 | C1-C2-C4-C5 168° | 2.23 |
| 3 | C1-C2-C4-C5 63° | 4.68 |
| 4 | C1-C2-C4-C5 179° | 6.84 |

**CC(C)[C@]12CCN[C@@H]1CN[C@H]2F**

| conformer | shape | relative energy (kcal/mol) |
| --- | --- | --- |
| 1 | C1-C2-C4-C5 -78° | 0.00 |
| 2 | C1-C2-C4-C5 -63° | 0.66 |
| 3 | C1-C2-C4-C5 62° | 1.26 |
| 4 | C1-C2-C4-C5 -79° | 2.16 |
| 5 | C1-C2-C4-C5 170° | 3.86 |

**CC(C)[C@]12CCN[C@@H]1CN[C@@H]2F**

| conformer | shape | relative energy (kcal/mol) |
| --- | --- | --- |
| 1 | C1-C2-C4-C5 -54° | 0.00 |
| 2 | C1-C2-C4-C5 -56° | 1.53 |
| 3 | C1-C2-C4-C5 169° | 2.19 |
| 4 | C1-C2-C4-C5 161° | 3.59 |

**CC/C=C/C=N/OC(C)=O**

| conformer | shape | relative energy (kcal/mol) |
| --- | --- | --- |
| 1 | C1-C2-C3-C4 0°; C3-C4-C5-N6 180°; C5-N6-O7-C8 180°; N6-O7-C8-C9 0° | 0.00 |
| 2 | C1-C2-C3-C4 118°; C3-C4-C5-N6 180°; C5-N6-O7-C8 -180°; N6-O7-C8-C9 0° | 0.06 |
| 3 | C1-C2-C3-C4 0°; C3-C4-C5-N6 -180°; C5-N6-O7-C8 179°; N6-O7-C8-C9 -180° | 0.35 |
| 4 | C1-C2-C3-C4 -118°; C3-C4-C5-N6 180°; C5-N6-O7-C8 180°; N6-O7-C8-C9 180° | 0.40 |
| 5 | C1-C2-C3-C4 -117°; C3-C4-C5-N6 -179°; C5-N6-O7-C8 -174°; N6-O7-C8-C9 -176° | 0.44 |

**CC/C=C/C=N\OC(C)=O**

| conformer | shape | relative energy (kcal/mol) |
| --- | --- | --- |
| 1 | C1-C2-C3-C4 0°; C3-C4-C5-N6 -180°; C5-N6-O7-C8 180°; N6-O7-C8-C9 -1° | 0.00 |
| 2 | C1-C2-C3-C4 -118°; C3-C4-C5-N6 -180°; C5-N6-O7-C8 -180°; N6-O7-C8-C9 0° | 0.14 |
| 3 | C1-C2-C3-C4 0°; C3-C4-C5-N6 180°; C5-N6-O7-C8 -180°; N6-O7-C8-C9 -180° | 0.95 |
| 4 | C1-C2-C3-C4 -119°; C3-C4-C5-N6 -180°; C5-N6-O7-C8 -179°; N6-O7-C8-C9 -180° | 1.07 |